Distorted molecules, calculated positions (Å), relaxed positions (Å), forces (eV/Å, ±0.009) and work on the way back, half of force times distance (eV). Atoms in the order of the SMILES, hydrogens last

N#Cc1ccc(CC(=O)C(=O)CO)cc1:

atom x y z x0 y0 z0 Fx Fy Fz work
N1 0.952 -5.011 -2.122 0.969 -5.037 -2.105 2.674 -7.786 -5.424 0.078
C2 0.652 -4.154 -1.522 0.653 -4.109 -1.488 -2.845 8.496 5.912 0.290
C3 0.264 -2.986 -0.733 0.262 -2.959 -0.723 -2.245 -0.077 -2.647 -0.012
C4 -0.844 -2.177 -1.183 -0.817 -2.179 -1.142 2.164 0.392 3.583 0.102
C5 -1.235 -1.088 -0.381 -1.193 -1.070 -0.398 0.924 -1.121 -1.211 0.020
C6 -0.516 -0.720 0.725 -0.506 -0.733 0.766 2.789 -0.846 1.996 0.060
C7 -0.830 0.481 1.550 -0.891 0.486 1.572 -1.594 0.733 -1.072 0.039
C8 0.100 1.651 1.261 0.054 1.614 1.234 -7.786 -3.950 -3.334 0.297
O9 1.037 1.784 1.867 1.016 1.916 1.902 7.395 2.350 3.982 0.147
C10 -0.301 2.357 0.010 -0.221 2.380 -0.063 4.080 3.984 -2.008 0.282
O11 -1.244 2.212 -0.696 -1.239 2.189 -0.692 -1.608 -0.863 -0.019 0.006
C12 0.869 3.412 -0.549 0.812 3.374 -0.512 -1.005 -3.235 0.830 0.105
O13 0.434 4.035 -1.700 0.421 4.015 -1.690 -1.206 -0.846 -0.456 0.014
C14 0.641 -1.481 1.180 0.577 -1.514 1.173 -6.077 -2.574 -8.871 0.268
C15 0.909 -2.657 0.397 0.962 -2.624 0.436 4.307 0.528 4.505 0.211
H16 -1.353 -2.373 -2.040 -1.352 -2.444 -2.043 -1.253 -0.757 -2.302 0.030
H17 -2.024 -0.466 -0.696 -2.021 -0.456 -0.726 -0.921 0.515 -0.326 0.006
H18 -0.781 0.282 2.579 -0.797 0.288 2.637 0.262 -0.419 1.401 0.037
H19 -1.853 0.792 1.331 -1.910 0.783 1.335 -0.078 0.048 0.000 0.002
H20 1.783 2.731 -0.616 1.759 2.841 -0.642 -0.898 1.000 -0.421 0.071
H21 1.030 4.086 0.246 0.970 4.095 0.296 0.383 1.014 0.854 0.014
H22 -0.439 3.599 -1.931 -0.421 3.627 -1.954 1.342 0.643 0.278 0.018
H23 1.051 -1.226 1.989 1.119 -1.250 2.071 3.612 1.655 6.085 0.352
H24 1.856 -3.272 0.811 1.796 -3.232 0.753 -2.414 1.115 -1.333 0.133

Sum of the work: 2.572 eV. Energy above the relaxed shape: 2.547 eV

COC(C[N+](=O)[O-])(OC)N(C)C:

atom x y z x0 y0 z0 Fx Fy Fz work
C1 1.838 -1.584 -0.848 1.838 -1.584 -0.848 -0.008 0.004 -0.144 0.000
O2 0.880 -0.547 -1.010 0.880 -0.547 -1.010 -0.194 -0.488 -1.911 0.000
C3 0.064 -0.292 0.087 0.064 -0.292 0.087 0.357 -0.651 -1.800 0.000
C4 1.077 -0.006 1.116 0.872 0.060 1.360 -7.620 3.477 7.154 1.769
N5 1.716 1.266 1.162 1.716 1.266 1.162 1.353 0.291 -1.756 0.000
O6 2.796 1.114 0.614 2.796 1.114 0.614 1.738 1.027 -0.246 0.000
O7 1.270 2.336 1.551 1.270 2.336 1.551 -0.284 -0.819 0.161 0.000
O8 -0.605 -1.445 0.533 -0.605 -1.445 0.533 0.195 0.256 0.286 0.000
C9 -1.497 -2.011 -0.422 -1.497 -2.011 -0.422 0.030 0.059 -0.052 0.000
N10 -0.885 0.690 -0.355 -0.885 0.690 -0.355 0.198 0.004 0.320 0.000
C11 -1.795 1.153 0.677 -1.795 1.153 0.677 -0.015 0.034 0.068 0.000
C12 -0.409 1.779 -1.199 -0.409 1.779 -1.199 0.020 0.004 -0.030 0.000
H13 1.388 -2.469 -0.401 1.388 -2.469 -0.401 0.007 -0.017 0.015 0.000
H14 2.185 -1.822 -1.849 2.185 -1.822 -1.849 -0.003 -0.002 -0.002 0.000
H15 2.684 -1.247 -0.250 2.684 -1.247 -0.250 0.015 -0.057 -0.048 0.000
H16 1.538 -0.757 1.618 1.538 -0.757 1.618 2.059 -2.062 0.471 0.000
H17 0.192 0.278 2.174 0.192 0.278 2.174 2.097 -1.036 -2.516 0.000
H18 -1.768 -2.986 -0.029 -1.768 -2.986 -0.029 0.015 0.008 0.017 0.000
H19 -2.386 -1.396 -0.544 -2.386 -1.396 -0.544 0.011 -0.005 0.006 0.000
H20 -1.010 -2.123 -1.390 -1.010 -2.123 -1.390 0.002 0.002 -0.003 0.000
H21 -1.344 1.903 1.339 -1.344 1.903 1.339 -0.006 -0.044 -0.014 0.000
H22 -2.138 0.311 1.274 -2.138 0.311 1.274 0.018 0.006 0.002 0.000
H23 -2.661 1.605 0.195 -2.661 1.605 0.195 -0.002 -0.001 -0.020 0.000
H24 0.231 1.390 -1.982 0.231 1.390 -1.982 -0.001 -0.002 0.007 0.000
H25 -1.282 2.238 -1.663 -1.282 2.238 -1.663 0.010 -0.010 0.014 0.000
H26 0.125 2.555 -0.644 0.125 2.555 -0.644 0.005 0.018 0.021 0.000

Sum of the work: 1.769 eV. Energy above the relaxed shape: 2.206 eV

O=C(CCl)/N=C/F:

atom x y z x0 y0 z0 Fx Fy Fz work
O1 -0.888 -0.508 1.528 -0.922 -0.526 1.562 -1.794 -2.297 3.103 0.104
C2 -0.405 0.060 0.643 -0.400 0.077 0.661 1.769 2.424 -2.166 0.006
C3 -1.183 0.937 -0.281 -1.182 0.939 -0.303 0.285 0.141 -1.052 0.012
Cl4 -1.034 0.270 -1.927 -1.027 0.276 -1.948 0.091 -0.035 -0.256 0.003
N5 1.003 0.136 0.450 0.990 0.119 0.460 0.081 -0.565 -0.080 0.004
C6 1.539 -0.948 0.132 1.565 -0.929 0.097 1.617 0.713 -0.646 0.039
F7 2.891 -1.007 -0.050 2.878 -0.942 -0.053 -1.423 0.063 0.351 0.011
H8 -2.223 0.940 -0.075 -2.229 0.925 -0.026 -0.750 -0.154 0.525 0.016
H9 -0.817 1.952 -0.315 -0.788 1.951 -0.317 0.286 0.157 0.097 0.004
H10 1.074 -1.872 -0.147 1.115 -1.889 -0.132 -0.161 -0.448 0.121 0.001

Sum of the work: 0.200 eV. Energy above the relaxed shape: 0.196 eV

CN(Cc1ccc(C#N)cc1)C(=O)CCCO:

atom x y z x0 y0 z0 Fx Fy Fz work
C1 0.620 0.898 -2.730 0.620 0.898 -2.730 -0.001 -0.007 0.031 0.000
N2 -0.412 0.559 -1.766 -0.412 0.559 -1.766 -0.003 0.062 -0.013 0.000
C3 -0.675 1.549 -0.747 -0.675 1.549 -0.747 0.146 -0.365 -0.064 0.000
C4 0.305 1.533 0.408 0.305 1.533 0.408 -1.832 4.765 -0.106 0.000
C5 0.483 2.694 1.161 0.483 2.694 1.161 -0.419 0.943 -0.109 0.000
C6 1.337 2.711 2.251 1.337 2.711 2.251 0.017 0.040 0.043 0.000
C7 2.033 1.549 2.596 2.033 1.549 2.596 0.568 0.189 0.805 0.000
C8 2.922 1.560 3.722 2.922 1.560 3.722 0.022 0.141 0.092 0.000
N9 3.638 1.572 4.633 3.638 1.572 4.633 0.006 -0.027 -0.007 0.000
C10 1.866 0.385 1.847 1.866 0.385 1.847 2.551 1.428 3.869 0.000
C11 1.028 0.563 0.871 1.004 0.379 0.757 -1.284 -10.099 -6.234 1.300
C12 -0.957 -0.686 -1.776 -0.957 -0.686 -1.776 0.044 -0.099 -0.018 0.000
O13 -0.667 -1.508 -2.640 -0.667 -1.508 -2.640 -0.031 0.063 0.038 0.000
C14 -1.959 -1.020 -0.680 -1.959 -1.020 -0.680 -0.024 0.012 -0.012 0.000
C15 -2.139 -2.523 -0.522 -2.139 -2.523 -0.522 -0.040 -0.007 0.012 0.000
C16 -0.980 -3.169 0.222 -0.980 -3.169 0.222 0.030 -0.008 -0.014 0.000
O17 0.288 -2.820 -0.312 0.288 -2.820 -0.312 -0.021 -0.038 0.004 0.000
H18 0.316 1.769 -3.311 0.316 1.769 -3.311 -0.005 0.013 -0.006 0.000
H19 0.766 0.053 -3.391 0.766 0.053 -3.391 0.002 -0.005 0.004 0.000
H20 1.553 1.127 -2.213 1.553 1.127 -2.213 0.000 -0.009 0.003 0.000
H21 -0.640 2.532 -1.224 -0.640 2.532 -1.224 0.051 -0.038 0.077 0.000
H22 -1.688 1.427 -0.370 -1.688 1.427 -0.370 0.016 -0.004 0.033 0.000
H23 -0.051 3.596 0.889 -0.051 3.596 0.889 0.017 0.128 0.080 0.000
H24 1.477 3.611 2.831 1.477 3.611 2.831 -0.006 -0.020 -0.012 0.000
H25 2.407 -0.509 2.116 2.407 -0.509 2.116 -0.221 -0.082 -0.317 0.000
H26 0.883 -0.537 0.190 0.883 -0.537 0.190 0.361 3.009 1.806 0.000
H27 -2.908 -0.550 -0.953 -2.908 -0.550 -0.953 0.005 -0.009 0.004 0.000
H28 -1.648 -0.586 0.270 -1.648 -0.586 0.270 0.019 -0.002 0.009 0.000
H29 -3.055 -2.723 0.038 -3.055 -2.723 0.038 0.023 0.005 -0.013 0.000
H30 -2.252 -2.975 -1.507 -2.252 -2.975 -1.507 0.003 0.002 -0.001 0.000
H31 -0.968 -2.829 1.259 -0.968 -2.829 1.259 0.000 0.005 0.005 0.000
H32 -1.108 -4.255 0.229 -1.108 -4.255 0.229 -0.003 0.008 0.005 0.000
H33 0.206 -2.812 -1.273 0.206 -2.812 -1.273 0.006 0.006 0.007 0.000

Sum of the work: 1.300 eV. Energy above the relaxed shape: 1.424 eV